Calculated enthalpies of isomers of C7H12O4S2 (gas phase, 298.15 K, machine-learned potential, ±1 kJ/mol)

isomer: ΔH relative to the lowest isomer listed (kJ/mol)
CS(=O)(=O)[C@H]1CCSC[C@H]1C(=O)O: 15.0
CS(=O)(=O)[C@H]1CCSC[C@@H]1C(=O)O: 0.0